**Isomers (calculated, isolated molecules, 298.15 K)**

**C6H12ClNO2 (±0.5 kcal/mol)**

| isomer | relative enthalpy (kcal/mol) |
| --- | --- |
| CC(C)[C@H](NCCl)C(=O)O | 0.0 |
| OC[C@]1(Cl)CC[C@H](O)CN1 | 8.6 |
| CN1C[C@](C)(O)CO[C@H]1Cl | 18.1 |
| CC(C)(C)[C@H](NCl)C(=O)O | 21.4 |

**C4H9NO2S (±0.18 kcal/mol)**

| isomer | relative enthalpy (kcal/mol) |
| --- | --- |
| CO/C=N/C[S@](C)=O | 0.0 |
| CO/C=N\C[S@](C)=O | 4.0 |

**C6H12NOP (±0.19 kcal/mol)**

| isomer | relative enthalpy (kcal/mol) |
| --- | --- |
| CC(=O)C/N=C/P(C)C | 0.0 |
| CC(=O)C/N=C\P(C)C | 1.8 |

**C10H14FN7O5S (±0.3 kcal/mol)**

| isomer | relative enthalpy (kcal/mol) |
| --- | --- |
| NC[C@]1(N[C@H](C(N)=O)S(=O)(=O)c2cnncn2)C[C@H](F)[C@H]1[N+](=O)[O-] | 0.0 |
| NC[C@]1(N[C@H](C(N)=O)S(=O)(=O)c2cnncn2)C[C@@H](F)[C@@H]1[N+](=O)[O-] | 1.5 |
| NC[C@]1(N[C@H](C(N)=O)S(=O)(=O)c2cnncn2)C[C@@H](F)[C@H]1[N+](=O)[O-] | 3.6 |
| NC[C@]1(N[C@H](C(N)=O)S(=O)(=O)c2cnncn2)C[C@H](F)[C@@H]1[N+](=O)[O-] | 4.9 |

**C5H6O2 (±0.17 kcal/mol)**

| isomer | relative enthalpy (kcal/mol) |
| --- | --- |
| C#CC/C(O)=C/O | 0.0 |
| C#CC/C(O)=C\O | 4.0 |

**C13H10N2O3 (±0.3 kcal/mol)**

| isomer | relative enthalpy (kcal/mol) |
| --- | --- |
| O=[N+]([O-])c1ccc([C@H]2O[C@@H]2c2ccncc2)cc1 | 0.0 |
| O=[N+]([O-])c1ccc([C@H]2O[C@H]2c2ccncc2)cc1 | 1.4 |

**C17H25N3O2S2 (±0.3 kcal/mol)**

| isomer | relative enthalpy (kcal/mol) |
| --- | --- |
| C/C(=C\c1ncc2c(n1)C[C@H](C(C)(C)C)O2)[C@]1(S)CCS[C@H]1NO | 0.0 |
| C/C(=C/c1ncc2c(n1)C[C@H](C(C)(C)C)O2)[C@]1(S)CCS[C@@H]1NO | 0.7 |
| C/C(=C/c1ncc2c(n1)C[C@H](C(C)(C)C)O2)[C@@]1(S)CCS[C@@H]1NO | 0.9 |
| C/C(=C/c1ncc2c(n1)C[C@H](C(C)(C)C)O2)[C@@]1(S)CCS[C@H]1NO | 1.8 |

**C6H11BrOS (±0.19 kcal/mol)**

| isomer | relative enthalpy (kcal/mol) |
| --- | --- |
| CS[C@H]1CCC[C@H](Br)O1 | 0.0 |
| CS[C@H]1CCC[C@@H](Br)O1 | 3.2 |